Calculated positions (Å), molecules relaxed and distorted. Atoms in the order of the SMILES, hydrogens last

CC(=O)NC(C)=O

23.5 kJ/mol higher:
{"atoms": ["C", "C", "O", "N", "C", "C", "O", "H", "H", "H", "H", "H", "H", "H"],
 "positions": [[0.288, 1.149, 1.845], [-0.71, 1.177, 0.739], [-1.686, 1.858, 0.743], [-0.561, 0.246, -0.282], [0.42, -0.689, -0.5], [0.161, -1.501, -1.765], [1.308, -0.906, 0.249], [-0.013, 1.903, 2.569], [0.338, 0.161, 2.33], [1.256, 1.364, 1.467], [-1.335, 0.347, -0.962], [1.021, -2.187, -1.929], [0.196, -0.843, -2.697], [-0.74, -2.054, -1.768]]}

Relaxed:
{"atoms": ["C", "C", "O", "N", "C", "C", "O", "H", "H", "H", "H", "H", "H", "H"],
 "positions": [[0.284, 1.146, 1.852], [-0.73, 1.148, 0.752], [-1.685, 1.892, 0.72], [-0.574, 0.24, -0.302], [0.414, -0.708, -0.521], [0.204, -1.497, -1.789], [1.348, -0.885, 0.225], [-0.013, 1.9, 2.573], [0.341, 0.165, 2.316], [1.274, 1.356, 1.456], [-1.312, 0.314, -0.985], [1.026, -2.194, -1.906], [0.162, -0.831, -2.65], [-0.736, -2.045, -1.739]]}

NC[C@@H](C=O)Cc1ccc(Cl)cc1

101.1 kJ/mol higher:
{"atoms": ["N", "C", "C", "C", "O", "C", "C", "C", "C", "C", "Cl", "C", "C", "H", "H", "H", "H", "H", "H", "H", "H", "H", "H", "H", "H"],
 "positions": [[2.537, -0.828, -0.035], [1.705, -0.192, -1.052], [0.43, -1.004, -1.296], [0.808, -2.292, -1.983], [0.559, -3.398, -1.569], [-0.405, -1.25, -0.041], [-0.892, 0.034, 0.57], [-2.041, 0.659, 0.087], [-2.485, 1.864, 0.616], [-1.764, 2.453, 1.647], [-2.309, 3.956, 2.317], [-0.618, 1.854, 2.15], [-0.189, 0.648, 1.607], [2.861, -1.735, -0.345], [3.361, -0.27, 0.144], [2.214, -0.047, -2.013], [1.423, 0.795, -0.686], [-0.158, -0.437, -2.029], [1.37, -2.164, -2.929], [-1.252, -1.881, -0.309], [0.194, -1.806, 0.677], [-2.607, 0.193, -0.71], [-3.379, 2.341, 0.244], [0.087, 2.468, 3.196], [0.708, 0.176, 1.987]]}

Relaxed:
{"atoms": ["N", "C", "C", "C", "O", "C", "C", "C", "C", "C", "Cl", "C", "C", "H", "H", "H", "H", "H", "H", "H", "H", "H", "H", "H", "H"],
 "positions": [[2.537, -0.828, -0.035], [1.705, -0.192, -1.052], [0.43, -1.004, -1.296], [0.808, -2.292, -1.983], [0.559, -3.398, -1.569], [-0.405, -1.25, -0.041], [-0.892, 0.034, 0.57], [-2.041, 0.659, 0.087], [-2.485, 1.864, 0.616], [-1.764, 2.453, 1.647], [-2.309, 3.956, 2.317], [-0.618, 1.854, 2.15], [-0.189, 0.648, 1.607], [2.861, -1.735, -0.345], [3.361, -0.27, 0.144], [2.214, -0.047, -2.013], [1.423, 0.795, -0.686], [-0.158, -0.437, -2.029], [1.37, -2.164, -2.929], [-1.252, -1.881, -0.309], [0.194, -1.806, 0.677], [-2.607, 0.193, -0.71], [-3.379, 2.341, 0.244], [-0.075, 2.327, 2.955], [0.708, 0.176, 1.987]]}

CP(C)/C=C/OCCCl

381.0 kJ/mol higher:
{"atoms": ["C", "P", "C", "C", "C", "O", "C", "C", "Cl", "H", "H", "H", "H", "H", "H", "H", "H", "H", "H", "H", "H"],
 "positions": [[1.397, -2.263, -1.659], [1.841, -1.454, 0.131], [3.009, -0.278, -0.487], [0.479, -0.588, 0.179], [-0.422, -0.24, 1.349], [-1.484, 0.363, 1.652], [-2.008, 1.237, 0.492], [-3.187, 1.891, 1.055], [-3.76, 3.032, -0.1], [2.458, -2.78, -1.824], [0.697, -2.879, -1.439], [1.322, -1.406, -2.237], [4.035, -0.746, -0.788], [3.295, 0.289, 0.416], [2.658, 0.382, -1.196], [0.129, 0.222, -0.561], [-0.158, -1.08, 2.199], [-1.154, 2.006, 0.38], [-2.061, 0.602, -0.306], [-4.012, 1.14, 1.223], [-2.957, 2.414, 2.012]]}

Relaxed:
{"atoms": ["C", "P", "C", "C", "C", "O", "C", "C", "Cl", "H", "H", "H", "H", "H", "H", "H", "H", "H", "H", "H", "H"],
 "positions": [[1.485, -2.235, -1.558], [1.805, -1.456, 0.077], [3.066, -0.228, -0.453], [0.361, -0.379, 0.183], [-0.385, -0.403, 1.295], [-1.496, 0.32, 1.567], [-1.925, 1.21, 0.552], [-3.169, 1.88, 1.082], [-3.779, 3.022, -0.14], [2.361, -2.81, -1.861], [0.643, -2.919, -1.475], [1.268, -1.492, -2.327], [3.981, -0.748, -0.738], [3.297, 0.436, 0.378], [2.721, 0.369, -1.299], [0.112, 0.274, -0.647], [-0.141, -1.051, 2.127], [-1.15, 1.95, 0.342], [-2.146, 0.663, -0.367], [-3.951, 1.154, 1.275], [-2.958, 2.442, 1.986]]}

O=C(CS)SCc1ccc(C(F)(F)F)cc1

54.8 kJ/mol higher:
{"atoms": ["O", "C", "C", "S", "S", "C", "C", "C", "C", "C", "C", "F", "F", "F", "C", "C", "H", "H", "H", "H", "H", "H", "H", "H", "H"],
 "positions": [[-2.551, 0.64, 1.031], [-2.042, 0.174, 2.021], [-2.774, -0.773, 2.945], [-4.146, 0.07, 3.772], [-0.395, 0.525, 2.548], [0.126, 1.626, 1.203], [0.684, 0.878, 0.029], [-0.121, 0.585, -1.072], [0.396, -0.119, -2.152], [1.855, -0.575, -2.133], [2.266, -1.337, -3.278], [3.587, -1.185, -3.415], [1.702, -0.996, -4.442], [2.041, -2.649, -3.111], [2.535, -0.249, -1.042], [2.013, 0.457, 0.032], [-3.138, -1.614, 2.359], [-2.12, -1.142, 3.733], [-4.745, 0.466, 2.643], [-0.748, 2.212, 0.926], [0.874, 2.283, 1.644], [-1.153, 0.902, -1.073], [-0.227, -0.337, -3.007], [3.567, -0.568, -1.038], [2.646, 0.686, 0.879]]}

Relaxed:
{"atoms": ["O", "C", "C", "S", "S", "C", "C", "C", "C", "C", "C", "F", "F", "F", "C", "C", "H", "H", "H", "H", "H", "H", "H", "H", "H"],
 "positions": [[-2.551, 0.64, 1.031], [-2.042, 0.174, 2.021], [-2.774, -0.773, 2.945], [-4.146, 0.07, 3.772], [-0.395, 0.525, 2.548], [0.126, 1.626, 1.203], [0.684, 0.878, 0.029], [-0.121, 0.585, -1.072], [0.396, -0.119, -2.152], [1.723, -0.534, -2.135], [2.266, -1.337, -3.278], [3.587, -1.185, -3.415], [1.702, -0.996, -4.442], [2.041, -2.649, -3.111], [2.535, -0.249, -1.042], [2.013, 0.457, 0.032], [-3.138, -1.614, 2.359], [-2.12, -1.142, 3.733], [-4.745, 0.466, 2.643], [-0.748, 2.212, 0.926], [0.874, 2.283, 1.644], [-1.153, 0.902, -1.073], [-0.227, -0.337, -3.007], [3.567, -0.568, -1.038], [2.646, 0.686, 0.879]]}

ClCC1=CCCC1

Relaxed:
{"atoms": ["Cl", "C", "C", "C", "C", "C", "C", "H", "H", "H", "H", "H", "H", "H", "H", "H"],
 "positions": [[-1.711, -0.603, 2.702], [-0.222, -1.149, 1.847], [0.01, -0.342, 0.626], [1.041, 0.484, 0.423], [0.942, 1.187, -0.902], [-0.134, 0.37, -1.642], [-0.949, -0.322, -0.536], [0.595, -1.055, 2.556], [-0.392, -2.198, 1.617], [1.827, 0.67, 1.143], [0.628, 2.224, -0.749], [1.887, 1.219, -1.443], [0.355, -0.39, -2.251], [-0.749, 0.978, -2.302], [-1.843, 0.246, -0.266], [-1.284, -1.321, -0.82]]}

23.5 kJ/mol higher:
{"atoms": ["Cl", "C", "C", "C", "C", "C", "C", "H", "H", "H", "H", "H", "H", "H", "H", "H"],
 "positions": [[-1.674, -0.601, 2.735], [-0.211, -1.138, 1.866], [0.027, -0.341, 0.616], [1.061, 0.49, 0.453], [0.947, 1.185, -0.91], [-0.14, 0.356, -1.652], [-0.977, -0.325, -0.546], [0.571, -1.045, 2.553], [-0.393, -2.193, 1.648], [1.79, 0.686, 1.128], [0.633, 2.235, -0.819], [1.892, 1.206, -1.451], [0.366, -0.368, -2.218], [-0.755, 0.951, -2.3], [-1.828, 0.255, -0.285], [-1.288, -1.328, -0.82]]}

C[C@@H](F)c1ccco1

Relaxed:
{"atoms": ["C", "C", "F", "C", "C", "C", "C", "O", "H", "H", "H", "H", "H", "H", "H"],
 "positions": [[-1.095, 1.522, 1.196], [0.1, 1.365, 0.286], [1.24, 1.754, 1.0], [0.287, -0.015, -0.221], [0.532, -0.511, -1.459], [0.615, -1.933, -1.315], [0.414, -2.182, 0.001], [0.207, -1.029, 0.686], [-1.012, 0.84, 2.039], [-1.145, 2.544, 1.566], [-2.009, 1.296, 0.65], [0.032, 2.031, -0.573], [0.646, 0.067, -2.359], [0.796, -2.663, -2.082], [0.39, -3.084, 0.585]]}

126.7 kJ/mol higher:
{"atoms": ["C", "C", "F", "C", "C", "C", "C", "O", "H", "H", "H", "H", "H", "H", "H"],
 "positions": [[-1.091, 1.528, 1.177], [0.095, 1.376, 0.324], [1.306, 1.759, 1.023], [0.279, -0.096, -0.182], [0.539, -0.517, -1.452], [0.598, -1.926, -1.38], [0.454, -2.098, -0.062], [0.215, -1.059, 0.717], [-0.952, 0.859, 2.128], [-1.182, 2.531, 1.603], [-2.0, 1.234, 0.673], [0.093, 2.084, -0.61], [0.65, 0.082, -2.358], [0.779, -2.655, -2.065], [0.359, -3.16, 0.578]]}

C=C(C)C/C(=N\CS(C)(=O)=O)OC

Relaxed:
{"atoms": ["C", "C", "C", "C", "C", "N", "C", "S", "C", "O", "O", "O", "C", "H", "H", "H", "H", "H", "H", "H", "H", "H", "H", "H", "H", "H", "H", "H"],
 "positions": [[-0.319, -0.81, -2.093], [0.602, -1.602, -1.543], [0.935, -2.958, -2.091], [1.387, -1.231, -0.307], [1.182, 0.179, 0.165], [0.257, 0.645, 0.902], [-0.797, -0.23, 1.323], [-2.371, 0.605, 1.146], [-2.192, 2.033, 2.167], [-2.504, 1.045, -0.213], [-3.362, -0.257, 1.722], [2.149, 0.985, -0.295], [2.009, 2.37, 0.019], [-0.859, -1.132, -2.972], [-0.578, 0.157, -1.684], [1.989, -3.013, -2.369], [0.334, -3.185, -2.969], [0.76, -3.732, -1.343], [2.451, -1.36, -0.509], [1.136, -1.927, 0.498], [-0.932, -1.145, 0.739], [-0.715, -0.483, 2.382], [-1.331, 2.597, 1.819], [-2.076, 1.718, 3.2], [-3.11, 2.601, 2.042], [2.848, 2.859, -0.463], [2.041, 2.521, 1.095], [1.065, 2.749, -0.365]]}

886.1 kJ/mol higher:
{"atoms": ["C", "C", "C", "C", "C", "N", "C", "S", "C", "O", "O", "O", "C", "H", "H", "H", "H", "H", "H", "H", "H", "H", "H", "H", "H", "H", "H", "H"],
 "positions": [[-0.265, -0.707, -2.199], [0.691, -1.591, -1.458], [0.908, -2.945, -2.045], [1.407, -1.306, -0.324], [1.197, 0.369, 0.252], [0.157, 0.584, 0.963], [-0.818, -0.173, 1.296], [-2.36, 0.538, 1.137], [-2.166, 2.041, 2.09], [-2.462, 1.11, -0.181], [-3.273, -0.217, 1.742], [2.099, 0.917, -0.227], [1.861, 2.393, -0.118], [-0.865, -1.236, -2.967], [-0.543, 0.015, -1.747], [1.926, -3.03, -2.465], [0.326, -3.164, -3.032], [0.836, -3.691, -1.269], [2.433, -1.281, -0.535], [1.108, -1.906, 0.583], [-1.118, -1.024, 0.807], [-0.818, -0.574, 2.47], [-1.347, 2.533, 1.841], [-2.046, 1.773, 3.242], [-3.128, 2.686, 2.084], [2.919, 3.013, -0.323], [2.103, 2.405, 1.099], [1.136, 2.713, -0.436]]}